Computed positions (Å), a relaxed molecule. Atoms in the order of the SMILES, hydrogens last

atom x y z
C1 -2.888 1.235 -0.225
S2 -2.407 1.501 1.488
C3 -0.745 0.722 1.476
C4 0.158 1.453 0.540
C5 0.667 0.903 -0.565
C6 0.444 -0.526 -0.960
C7 1.764 -1.277 -1.179
C8 2.838 -1.094 -0.141
O9 1.906 -2.001 -2.138
C10 -0.360 -1.285 0.058
C11 -0.861 -0.732 1.164
H12 -2.196 1.728 -0.903
H13 -3.876 1.676 -0.335
H14 -2.941 0.173 -0.454
H15 -0.419 0.867 2.509
H16 0.349 2.495 0.766
H17 1.280 1.505 -1.224
H18 -0.063 -0.574 -1.928
H19 3.608 -1.846 -0.278
H20 2.414 -1.151 0.860
H21 3.276 -0.101 -0.249
H22 -0.513 -2.340 -0.137
H23 -1.436 -1.331 1.858

SMILES: CS[C@@H]1C=C[C@@H](C(C)=O)C=C1